## Reaction enthalpies from bond strengths, calculated (gas phase, 298.15 K, bond dissociation enthalpies in kJ/mol, from a machine-learned potential, ±2 kJ/mol)

NCNS(=O)(=O)CN + O → NO + CS(=O)(=O)NCN: ΔH 167.3 kJ/mol
  broken: N-C in NCNS(=O)(=O)CN 379.1, O-H in O 496.4
  formed: N-O in NO 265.9, C-H in CS(=O)(=O)NCN 442.3